Geometry, computed (isolated molecules, Å, at the energy minimum)

15
C5H7NO2
C -0.8497 0.1992 1.5616
H -1.1504 -0.1479 2.5416
H 0.6316 0.9341 -0.6032
O -1.3775 1.8983 -0.0233
H -2.0039 2.0242 1.8786
H 2.0045 -1.1528 -1.5858
O 0.0268 -1.3433 -2.4626
C -0.3246 -0.6612 -1.5336
C 0.6453 -0.1539 -0.4745
H 0.5044 -1.3830 1.3161
H 2.6860 -0.0762 -0.5534
C 0.0827 -0.4857 0.8797
H -1.3702 -0.3543 -1.3943
N 1.9500 -0.7575 -0.6545
C -1.4550 1.4597 1.1077

Structure: N[C@@H](C=O)/C=C\C=O

46
C14H27N3S2
C -1.4671 -0.0362 -2.0397
H 3.6118 -0.6193 -0.0440
C -2.2356 2.0498 2.1211
C 1.4751 -0.5517 -0.4010
C -3.1059 -0.9150 0.2573
C -2.5228 0.6501 2.6425
H -3.5898 0.4524 2.5321
C 2.5053 -2.3114 -1.7713
H 2.7305 0.5494 0.9086
H -0.0133 0.2949 2.7681
H 2.2589 3.0524 -1.8287
C -2.4713 -1.6147 1.4733
H 1.2218 -1.2193 0.4271
N -0.9433 -0.1732 -0.6819
C 2.8105 0.1209 -0.0954
H 0.5900 -1.7246 -1.7651
H 1.9617 2.7407 -0.1269
C 2.0333 2.2631 -1.1099
C 0.3614 0.5008 -0.4677
H -0.3349 -1.2933 2.9181
H 0.7711 1.2090 -2.4718
H -1.7992 0.9846 -2.2662
H -2.3127 -0.7031 -2.1796
S -2.4593 1.9296 0.3243
H -0.7015 -0.3104 -2.7593
H -2.2622 0.5346 3.6963
C 0.6976 1.6145 -1.4627
C 3.1512 1.2280 -1.0844
H -3.1855 -1.5121 -0.6442
H 3.4979 -1.8710 -1.7598
N -0.3490 -0.5188 2.2664
C -1.9520 0.1316 0.2938
H 0.3190 0.9639 0.5185
H -0.0977 2.3598 -1.4532
H -2.9251 2.7931 2.5141
S 2.4818 -3.6710 -0.5209
H 2.8969 -2.9423 0.5210
N 1.5018 -1.2930 -1.6656
H -3.1318 -1.9907 2.2533
H 4.0996 1.6945 -0.8124
H -1.2171 2.3679 2.3528
H 3.2716 0.8026 -2.0836
H 2.3827 -2.8367 -2.7159
C -1.7053 -0.3266 1.7906
H -4.0671 -0.4596 0.4774
H -1.7818 -2.3944 1.1542

Structure: CN([C@@H]1CCCC[C@@H]1NCS)[C@@]12CC[C@]1(N)CCS2

20
C9H7BrN2S
C 1.6265 0.1177 0.3692
Br 2.9508 -3.4297 1.8701
C -0.6223 0.8958 -0.9874
C -1.3440 1.5909 -1.9581
H -3.2768 1.8652 -2.8371
C -2.6658 -0.2060 -0.4265
C 1.9895 -1.2468 0.1551
C 2.3620 -1.7358 1.3766
C -2.7000 1.3345 -2.0905
N -3.3738 0.4520 -1.3461
S 1.0940 1.2638 -0.8342
C 1.7995 0.3963 1.7054
H -3.2150 -0.9214 0.1727
C -1.3053 -0.0273 -0.2032
H -0.8602 2.3156 -2.5987
N 2.2490 -0.7431 2.3110
H 1.6373 1.3066 2.2536
H -0.7983 -0.5964 0.5622
H 2.4806 -0.8477 3.2816
H 1.9725 -1.7843 -0.7757

Structure: Brc1cc(Sc2ccncc2)c[nH]1

22
C6H12N2O2
H -0.7405 -0.7039 1.7474
H 1.7105 -0.7788 0.8068
H -3.3657 -0.4092 0.5000
H 0.8491 1.2086 1.9901
H -1.5974 0.8287 1.7044
N 2.7076 0.8611 0.0568
C -0.8826 0.2077 1.1612
C -0.4445 -1.0250 -0.9603
H 0.7371 0.6223 -1.7149
H 1.6029 -0.9112 -1.6551
N -2.6749 -0.9585 0.0045
H -1.6274 0.7403 -0.7657
C 1.4245 0.1017 0.2358
H 0.2858 1.8902 0.4661
H -0.2947 -1.9595 -0.4137
O 2.6536 1.9169 -0.5557
H -0.8442 -1.2887 -1.9414
C -1.4549 -0.1835 -0.1937
H -3.0847 -1.2067 -0.8870
C 0.4366 0.9581 1.0124
C 0.8794 -0.2875 -1.1297
O 3.7244 0.3769 0.5315

Structure: N[C@H]1CC[C@H]([N+](=O)[O-])CC1

21
C9H8O3S
C -0.0988 -1.0593 -2.1391
O -1.5213 1.5527 -0.4210
C -0.7593 0.5495 3.7503
C -0.9046 0.6846 2.3522
O -0.4910 -1.7155 -1.1999
H 0.9363 0.2289 5.1144
H 0.6500 0.9177 -2.5193
S 1.6057 0.3310 2.7836
H -1.8387 0.8485 1.8419
C -0.2559 0.4501 -2.1336
C 0.3008 0.5895 1.6903
H 0.1290 -1.2559 -4.2615
C 0.5478 0.3569 4.1176
C -0.5334 0.9334 -0.7321
H -1.5766 0.5917 4.4524
H -1.0943 0.7284 -2.7720
C 0.5944 0.6342 0.2668
H 0.4329 -2.7487 -3.3269
H 1.6118 -1.4173 -3.3317
C 0.5507 -1.6702 -3.3462
O 1.7145 0.4697 -0.1862

Structure: CC(=O)CC(=O)C(=O)c1cccs1

33
C12H15N3O3
H 2.2292 -1.0345 2.7606
H -1.3902 2.2187 -1.1394
C 0.2051 1.3613 -2.3158
N -0.6940 3.1373 -4.3057
C 1.5830 -0.4265 -1.2735
N 0.5822 0.5243 -1.2669
C -1.7559 -0.2322 2.4795
H -1.1333 -1.2431 0.1432
H 0.8056 2.3622 -5.4724
H 0.1440 -2.5750 3.8368
H 1.7633 -2.6069 2.1103
H -2.8359 0.7146 3.6727
O 2.2731 -0.6850 -2.2407
C -1.2765 3.0726 -3.1041
O -2.4534 -0.1711 3.6267
C -0.4891 -1.6766 0.9047
H -1.7952 -2.3378 2.5430
O -1.6924 0.6972 1.7113
H 0.0351 0.6319 -0.4295
N 1.7604 -1.0610 -0.0669
H -2.1118 3.7418 -2.9415
H 0.1778 -0.8322 3.9680
C 0.8271 1.4083 -3.5617
C -0.8747 2.2193 -2.0916
C -1.0682 -1.5628 2.3093
H 2.3765 -1.8530 -0.1343
C 0.8623 -0.9725 1.0548
H 0.6824 0.0841 1.2690
H -0.3085 -2.7231 0.6519
C 0.1736 -1.6566 3.2568
C 1.4041 -1.5995 2.3331
H 1.6604 0.7670 -3.7886
C 0.3341 2.3088 -4.4993

Structure: O=C(Nc1ccncc1)N[C@@H]1CC[C@@H](C(=O)O)C1